Computed isomers of C9H17ClN2O (isolated molecules, 298.15 K, machine-learned potential, ±1 kJ/mol)

{"isomer": "NC[C@]1(CCl)CCCC[C@H]1C(N)=O", "relative_enthalpy_kj_per_mol": 0}
{"isomer": "NC[C@]1(CCl)CCCC[C@@H]1C(N)=O", "relative_enthalpy_kj_per_mol": 8}